Computed reaction enthalpies from bond strengths (isolated molecules, 298.15 K, bond dissociation enthalpies in kcal/mol, ±0.5 kcal/mol)

COCC=NC(C)=O + ClCl -> COC(Cl)C=NC(C)=O + Cl; broken C-H in COCC=NC(C)=O 80.8, Cl-Cl in ClCl 57.8; formed C-Cl in COC(Cl)C=NC(C)=O 68.1, H-Cl in Cl 103.0; ΔH 138.6 - 171.1 = -32.5 kcal/mol